A distorted molecule, calculated positions (Å) and forces (eV/Å, ±0.009). Atoms in the order of the SMILES, hydrogens last

N/N=C/c1ccc([N+](=O)[O-])cc1

Energy above the relaxed shape: 1.517 eV

atom x y z Fx Fy Fz
N1 -0.541 3.134 -2.680 4.120 1.205 5.167
N2 -0.657 2.001 -1.974 0.082 -2.283 1.591
C3 0.176 1.676 -0.985 0.654 5.742 -4.187
C4 0.175 0.552 -0.211 -3.665 -3.785 -0.277
C5 1.081 0.216 0.705 4.558 1.520 4.065
C6 1.038 -0.904 1.589 -5.151 1.015 -5.799
C7 -0.054 -1.778 1.319 2.613 0.708 1.608
N8 -0.088 -2.954 2.172 -1.956 -0.941 -0.605
O9 0.763 -3.024 3.053 -0.823 -0.745 -0.355
O10 -1.034 -3.772 1.923 2.211 1.189 1.022
C11 -1.005 -1.534 0.348 -0.119 -1.141 0.645
C12 -0.886 -0.396 -0.369 -1.102 0.922 -1.806
H13 0.417 3.559 -2.675 -1.054 -0.356 0.210
H14 -0.866 3.120 -3.543 -2.218 -0.662 -4.481
H15 1.026 2.403 -0.860 -0.495 -0.613 0.223
H16 1.922 1.009 0.963 -1.608 -1.700 -0.754
H17 1.693 -1.021 2.306 3.085 -0.771 3.363
H18 -1.794 -2.274 0.218 0.184 0.419 -0.114
H19 -1.664 -0.239 -1.138 0.685 0.278 0.482